**Calculated conformers (isolated molecules, atoms numbered as in the SMILES, hydrogens last, from a machine-learned potential, ±0.1 kcal/mol)**

C=C(C)/C=C/C(C)C

conformer	shape	relative energy (kcal/mol)
1	C1-C2-C4-C5 180°; C4-C5-C6-C7 119°	0.00
2	C1-C2-C4-C5 -179°; C4-C5-C6-C7 3°	0.36
3	C1-C2-C4-C5 39°; C4-C5-C6-C7 121°	3.01
4	C1-C2-C4-C5 39°; C4-C5-C6-C7 -1°	3.31
5	C1-C2-C4-C5 -38°; C4-C5-C6-C7 123°	3.32

C=C(C)/C=C\C(C)C

conformer	shape	relative energy (kcal/mol)
1	C1-C2-C4-C5 47°; C4-C5-C6-C7 128°	0.00
2	C1-C2-C4-C5 178°; C4-C5-C6-C7 108°	0.14
3	C1-C2-C4-C5 66°; C4-C5-C6-C7 29°	3.97

C=CC[C@@H](O)C(=O)CC(F)F

conformer	shape	relative energy (kcal/mol)
1	C1-C2-C3-C4 -126°; C2-C3-C4-O5 -67°; C3-C4-O5-H18 128°; C3-C4-C6-O7 -124°; C4-C6-C8-C9 154°; hydrogen bond O5-H···O7 2.01 Å	0.00
2	C1-C2-C3-C4 121°; C2-C3-C4-O5 59°; C3-C4-O5-H18 124°; C3-C4-C6-O7 -121°; C4-C6-C8-C9 145°; hydrogen bond O5-H···O7 2.01 Å	1.09
3	C1-C2-C3-C4 124°; C2-C3-C4-O5 61°; C3-C4-O5-H18 112°; C3-C4-C6-O7 -111°; C4-C6-C8-C9 -131°; hydrogen bond O5-H···O7 2.03 Å	1.12
4	C1-C2-C3-C4 127°; C2-C3-C4-O5 163°; C3-C4-O5-H18 122°; C3-C4-C6-O7 -116°; C4-C6-C8-C9 150°; hydrogen bond O5-H···O7 1.98 Å	1.58
5	C1-C2-C3-C4 102°; C2-C3-C4-O5 -60°; C3-C4-O5-H18 48°; C3-C4-C6-O7 31°; C4-C6-C8-C9 111°	2.33

C=Cn1ncc(C)n1

conformer	shape	relative energy (kcal/mol)
1	C1-C2-N3-N4 -180°	0.00
2	C1-C2-N3-N4 0°	0.13

OCCCO[SiH3]

conformer	shape	relative energy (kcal/mol)
1	H7-O1-C2-C3 47°; O1-C2-C3-C4 -74°; C2-C3-C4-O5 59°; C3-C4-O5-Si6 174°; hydrogen bond O1-H···O5 2.03 Å	0.00
2	H7-O1-C2-C3 172°; O1-C2-C3-C4 -65°; C2-C3-C4-O5 -63°; C3-C4-O5-Si6 177°	0.79
3	H7-O1-C2-C3 -82°; O1-C2-C3-C4 57°; C2-C3-C4-O5 53°; C3-C4-O5-Si6 175°	1.16
4	H7-O1-C2-C3 179°; O1-C2-C3-C4 61°; C2-C3-C4-O5 176°; C3-C4-O5-Si6 176°	1.74
5	H7-O1-C2-C3 173°; O1-C2-C3-C4 175°; C2-C3-C4-O5 61°; C3-C4-O5-Si6 177°	1.78

N#C[C@H]1CC[C@@H](NC(=O)c2ccc(OC(F)(F)F)o2)CC1

conformer	shape	relative energy (kcal/mol)
1	C5-C6-N7-C8 -81°; C6-N7-C8-O9 -4°; N7-C8-C10-C11 179°; C12-C13-O14-C15 83°; C13-O14-C15-F16 176°; C2 on C3 axial; N7 on C6 equatorial	0.00
2	C5-C6-N7-C8 -159°; C6-N7-C8-O9 -1°; N7-C8-C10-C11 -179°; C12-C13-O14-C15 -8°; C13-O14-C15-F16 -59°; C2 on C3 equatorial; N7 on C6 axial	1.90
3	C5-C6-N7-C8 -158°; C6-N7-C8-O9 0°; N7-C8-C10-C11 180°; C12-C13-O14-C15 85°; C13-O14-C15-F16 56°	6.63
4	C5-C6-N7-C8 -158°; C6-N7-C8-O9 3°; N7-C8-C10-C11 -179°; C12-C13-O14-C15 -8°; C13-O14-C15-F16 -59°	7.24
5	C5-C6-N7-C8 -156°; C6-N7-C8-O9 4°; N7-C8-C10-C11 -179°; C12-C13-O14-C15 -3°; C13-O14-C15-F16 61°	7.91